**Proton affinities, computed (gas phase, 298.15 K, from a machine-learned potential, ±2 kJ/mol)**

CC(=O)Nc1nccc(C#N)n1

| ion formed | atom | proton affinity (kJ/mol) |
| --- | --- | --- |
| CC(=[OH+])Nc1nccc(C#N)n1 | O | 894 |
| CC(=O)Nc1nccc(C#[NH+])n1 | N | 774 |

CN1CC(C(C)(C)C)CC1=O

| ion formed | atom | proton affinity (kJ/mol) |
| --- | --- | --- |
| CN1CC(C(C)(C)C)CC1=[OH+] | O | 924 |

CSc1ccc2ccc(OC(C)=O)cc2n1

| ion formed | atom | proton affinity (kJ/mol) |
| --- | --- | --- |
| CSc1ccc2ccc(OC(C)=O)cc2[nH+]1 | N | 961 |
| CSc1ccc2ccc(OC(C)=[OH+])cc2n1 | O | 847 |
| C[SH+]c1ccc2ccc(OC(C)=O)cc2n1 | S | 840 |
| CSc1ccc2ccc([OH+]C(C)=O)cc2n1 | O | 767 |

CC(=O)C(N)C(=O)OCCl

| ion formed | atom | proton affinity (kJ/mol) |
| --- | --- | --- |
| CC(=O)C([NH3+])C(=O)OCCl | N | 912 |

CC(=O)Oc1ccc2ccc(CO)nc2c1

| ion formed | atom | proton affinity (kJ/mol) |
| --- | --- | --- |
| CC(=O)Oc1ccc2ccc(CO)[nH+]c2c1 | N | 976 |
| CC(=[OH+])Oc1ccc2ccc(CO)nc2c1 | O | 836 |
| CC(=O)[OH+]c1ccc2ccc(CO)nc2c1 | O | 754 |

C=CC(CCO)OC(=O)CCC(C)=O

| ion formed | atom | proton affinity (kJ/mol) |
| --- | --- | --- |
| C=CC(CC[OH2+])OC(=O)CCC(C)=O | O | 921 |
| C=CC(CCO)OC(=[OH+])CCC(C)=O | O | 920 |
| C=CC(CCO)[OH+]C(=O)CCC(C)=O | O | 836 |

Nc1ccc(N2C=CCC2)cc1

| ion formed | atom | proton affinity (kJ/mol) |
| --- | --- | --- |
| Nc1ccc([NH+]2C=CCC2)cc1 | N | 949 |
| [NH3+]c1ccc(N2C=CCC2)cc1 | N | 916 |

c1nc2c([nH]1)SCCC2

| ion formed | atom | proton affinity (kJ/mol) |
| --- | --- | --- |
| c1[nH]c2c([nH+]1)CCCS2 | N | 966 |
| c1nc2c([nH]1)[SH+]CCC2 | S | 829 |

CC1(C(N)=Cc2nnc[nH]2)CCNC1N(O)C(=O)O

| ion formed | atom | proton affinity (kJ/mol) |
| --- | --- | --- |
| CC1(C(N)=Cc2n[nH+]c[nH]2)CCNC1N(O)C(=O)O | N | 990 |
| CC1(C(N)=Cc2[nH]cn[nH+]2)CCNC1N(O)C(=O)O | N | 987 |
| CC1(C([NH3+])=Cc2nnc[nH]2)CCNC1N(O)C(=O)O | N | 964 |
| CC1(C(N)=Cc2nnc[nH]2)CC[NH2+]C1N(O)C(=O)O | N | 949 |
| CC1(C(N)=Cc2nnc[nH]2)CCNC1N(O)C(O)=[OH+] | O | 941 |

N=C(CCl)OCOC(F)(F)F

| ion formed | atom | proton affinity (kJ/mol) |
| --- | --- | --- |
| [NH2+]=C(CCl)OCOC(F)(F)F | N | 892 |
| N=C(CCl)[OH+]COC(F)(F)F | O | 713 |

CC(=O)c1cc2c(cc1F)CC2C

| ion formed | atom | proton affinity (kJ/mol) |
| --- | --- | --- |
| CC(=[OH+])c1cc2c(cc1F)CC2C | O | 885 |